# Geometry and vibrations, calculated (isolated molecules, Å, at the energy minimum)

## CC(=O)c1n[nH]c(CS[C@H]2C[C@H](S)CC[C@H](S(N)(=O)=O)C2)n1, C12H20N4O3S3

42
CC(=O)c1n[nH]c(CS[C@H]2C[C@H](S)CC[C@H](S(N)(=O)=O)C2)n1 C12H20N4O3S3
C 1.0322 -3.9421 -0.6280
C 2.1419 -3.5340 -1.5584
O 3.0685 -4.2587 -1.8344
C 2.0453 -2.1636 -2.1393
N 2.9459 -1.6916 -2.9830
N 2.4656 -0.4656 -3.2461
C 1.3222 -0.2271 -2.5774
C 0.5866 1.0605 -2.6343
S 1.1384 2.2157 -1.3440
C 0.2009 1.5641 0.0721
C 0.9494 2.0195 1.3269
C 0.1401 1.8841 2.6172
S 1.2432 1.9295 4.0684
C -0.6808 0.5936 2.7071
C -2.1014 0.7623 2.1659
C -2.2669 1.0504 0.6699
S -2.4889 -0.4568 -0.2817
N -1.2425 -1.4348 0.1174
O -3.6765 -1.0816 0.2136
O -2.3720 -0.0940 -1.6646
C -1.2646 2.0074 0.0181
N 1.0235 -1.2973 -1.8594
H 0.0725 -3.8740 -1.1405
H 1.2075 -4.9597 -0.2951
H 0.9990 -3.2684 0.2288
H 2.9677 0.1462 -3.8657
H 0.7682 1.5572 -3.5863
H -0.4826 0.8772 -2.5386
H 0.2694 0.4795 0.0049
H 1.8656 1.4348 1.4147
H 1.2492 3.0659 1.2139
H -0.5421 2.7298 2.7124
H 1.9224 3.0294 3.7202
H -0.1585 -0.2212 2.2054
H -0.7772 0.3049 3.7556
H -2.5621 1.5942 2.7042
H -2.6948 -0.1194 2.4114
H -3.2609 1.4842 0.5267
H -0.5340 -1.5003 -0.6190
H -1.5873 -2.3255 0.4446
H -1.5700 2.1386 -1.0181
H -1.3619 2.9864 0.4944

Frequencies (harmonic, cm-1): 20, 31, 55, 63, 68, 84, 104, 118, 122, 136, 154, 183, 190, 200, 222, 222, 245, 258, 268, 290, 301, 325, 342, 359, 363, 389, 397, 434, 452, 475, 488, 494, 506, 524, 558, 612, 638, 648, 676, 683, 733, 744, 749, 766, 786, 799, 822, 875, 875, 893, 910, 921, 935, 955, 968, 1014, 1022, 1033, 1049, 1066, 1077, 1118, 1139, 1148, 1152, 1156, 1170, 1172, 1187, 1218, 1218, 1235, 1261, 1265, 1278, 1297, 1321, 1323, 1339, 1349, 1374, 1383, 1385, 1391, 1395, 1396, 1397, 1407, 1466, 1472, 1480, 1482, 1486, 1492, 1497, 1501, 1512, 1586, 1627, 1774, 2696, 3021, 3032, 3039, 3043, 3044, 3049, 3054, 3071, 3086, 3088, 3099, 3105, 3111, 3116, 3133, 3169, 3319, 3605, 3654
Zero-point energy: 210.2 kcal/mol
Entropy at 298.15 K (vibrations below 60 cm^-1 counted as 60): 654.1 J/(mol K)
Rotational constants (GHz): 0.266, 0.158, 0.143

## CC(=O)c1n[nH]c(CS[C@H]2C[C@H](S)CC[C@@H](S(N)(=O)=O)C2)n1, C12H20N4O3S3

42
CC(=O)c1n[nH]c(CS[C@H]2C[C@H](S)CC[C@@H](S(N)(=O)=O)C2)n1 C12H20N4O3S3
C -4.0198 -2.4894 3.1425
C -2.8581 -1.5442 3.0514
O -1.9612 -1.5061 3.8646
C -2.8277 -0.6209 1.8848
N -3.7124 -0.6811 0.9009
N -3.2823 0.2943 0.0777
C -2.1837 0.8958 0.5771
C -1.4231 1.9915 -0.0682
S -0.6712 1.5676 -1.6691
C -0.0583 -0.1431 -1.4700
C 0.6450 -0.5155 -2.7796
C 1.8486 0.3324 -3.1850
S 2.3536 -0.3258 -4.8118
C 3.0144 0.3131 -2.2038
C 2.7266 1.0166 -0.8746
C 2.0692 0.1027 0.1550
S 1.9852 0.9983 1.7080
N 1.1593 -0.0143 2.6843
O 1.2213 2.1903 1.4773
O 3.3132 1.0909 2.2307
C 0.7109 -0.5266 -0.2043
N -1.8690 0.3329 1.7289
H -4.0718 -3.1033 2.2446
H -3.9032 -3.1119 4.0233
H -4.9513 -1.9272 3.1959
H -3.7524 0.4732 -0.7930
H -0.6556 2.3158 0.6270
H -2.0777 2.8321 -0.2983
H -0.9554 -0.7670 -1.4336
H 0.9643 -1.5586 -2.6901
H -0.0886 -0.4754 -3.5876
H 1.5259 1.3632 -3.3352
H 3.3570 0.5333 -5.0215
H 3.3308 -0.7208 -2.0376
H 3.8570 0.8171 -2.6793
H 3.6683 1.3644 -0.4484
H 2.1045 1.8964 -1.0400
H 2.7678 -0.7012 0.3925
H 0.1637 0.1797 2.7586
H 1.6327 -0.1392 3.5658
H 0.0349 -0.4260 0.6392
H 0.8687 -1.6041 -0.2993

Frequencies (harmonic, cm-1): 19, 30, 40, 49, 62, 79, 82, 106, 112, 118, 151, 166, 176, 181, 204, 208, 230, 234, 244, 274, 298, 312, 315, 343, 370, 386, 400, 417, 432, 443, 492, 517, 527, 560, 577, 596, 608, 635, 654, 665, 682, 745, 751, 772, 790, 803, 834, 846, 859, 885, 908, 910, 952, 969, 972, 1016, 1025, 1049, 1057, 1070, 1071, 1074, 1094, 1153, 1155, 1170, 1176, 1182, 1199, 1200, 1221, 1241, 1269, 1279, 1288, 1297, 1321, 1325, 1352, 1359, 1364, 1388, 1391, 1393, 1401, 1407, 1420, 1424, 1466, 1470, 1478, 1480, 1490, 1495, 1496, 1501, 1503, 1587, 1592, 1764, 2705, 3016, 3025, 3027, 3038, 3055, 3055, 3063, 3067, 3072, 3074, 3085, 3108, 3127, 3144, 3157, 3172, 3452, 3637, 3650
Zero-point energy: 210.0 kcal/mol
Entropy at 298.15 K (vibrations below 60 cm^-1 counted as 60): 668.0 J/(mol K)
Rotational constants (GHz): 0.320, 0.152, 0.122

## CC(=O)c1n[nH]c(CS[C@H]2C[C@@H](S)CC[C@H](S(N)(=O)=O)C2)n1, C12H20N4O3S3

42
CC(=O)c1n[nH]c(CS[C@H]2C[C@@H](S)CC[C@H](S(N)(=O)=O)C2)n1 C12H20N4O3S3
C 3.3869 -0.9832 2.5863
C 3.3876 -0.8178 1.0958
O 4.2309 -0.1935 0.4900
C 2.2559 -1.4468 0.3597
N 2.2197 -1.4707 -0.9636
N 1.0378 -2.0591 -1.2088
C 0.4002 -2.3379 -0.0567
C -0.9584 -2.9329 0.0448
S -2.1782 -2.2752 -1.1187
C -2.4461 -0.5147 -0.6607
C -2.2316 -0.2578 0.8277
C -2.3232 1.2280 1.2109
S -2.9359 1.2406 2.9293
C -0.9772 1.9483 1.1233
C -0.4287 2.1879 -0.2838
C -0.3516 0.9206 -1.1274
S 0.7000 1.1551 -2.5542
N 2.1611 1.4002 -1.8746
O 0.6830 -0.0840 -3.2802
O 0.3344 2.3712 -3.2111
C -1.7291 0.4551 -1.6086
N 1.1542 -1.9712 0.9662
H 2.4830 -0.5383 3.0016
H 3.3600 -2.0409 2.8453
H 4.2695 -0.5082 3.0010
H 0.6732 -2.0497 -2.1516
H -1.2907 -2.8479 1.0758
H -0.9276 -3.9944 -0.2048
H -3.5148 -0.4141 -0.8615
H -1.2565 -0.6197 1.1588
H -2.9810 -0.8340 1.3744
H -3.0687 1.7298 0.5913
H -2.8437 2.5606 3.1271
H -1.0647 2.9197 1.6129
H -0.2564 1.3701 1.7078
H 0.5676 2.6192 -0.1856
H -1.0439 2.9157 -0.8152
H 0.1557 0.1339 -0.5654
H 2.7035 0.5500 -1.7556
H 2.6513 2.1613 -2.3196
H -2.3521 1.3425 -1.7358
H -1.6551 -0.0176 -2.5865

Frequencies (harmonic, cm-1): 24, 30, 47, 66, 81, 102, 110, 116, 121, 137, 144, 160, 177, 187, 194, 218, 239, 254, 266, 296, 314, 334, 342, 355, 364, 371, 392, 417, 438, 461, 487, 523, 528, 544, 562, 592, 628, 648, 650, 664, 702, 740, 753, 785, 792, 799, 835, 864, 873, 897, 915, 924, 957, 971, 971, 1012, 1016, 1046, 1049, 1060, 1066, 1094, 1124, 1144, 1150, 1157, 1166, 1179, 1181, 1210, 1227, 1235, 1257, 1271, 1277, 1295, 1308, 1315, 1332, 1342, 1358, 1381, 1386, 1391, 1392, 1399, 1402, 1416, 1447, 1466, 1476, 1480, 1484, 1490, 1505, 1507, 1510, 1576, 1579, 1765, 2702, 3028, 3038, 3041, 3049, 3052, 3053, 3055, 3065, 3079, 3084, 3091, 3104, 3109, 3124, 3133, 3173, 3478, 3583, 3636
Zero-point energy: 210.1 kcal/mol
Entropy at 298.15 K (vibrations below 60 cm^-1 counted as 60): 653.1 J/(mol K)
Rotational constants (GHz): 0.250, 0.197, 0.176

## c1nnc2c(n1)CCCS2, C6H7N3S

17
c1nnc2c(n1)CCCS2 C6H7N3S
C 0.9775 -1.2344 -2.5460
N 1.6011 -0.0914 -2.7928
N 1.5099 0.8727 -1.8799
C 0.8036 0.6509 -0.7747
C 0.1263 -0.5692 -0.5628
N 0.2303 -1.5218 -1.4742
C -0.7158 -0.8542 0.6454
C -1.2228 0.3981 1.3439
C -0.0698 1.2999 1.7469
S 0.7801 2.0188 0.3198
H 1.0810 -2.0012 -3.2997
H -1.5363 -1.4953 0.3266
H -0.1133 -1.4435 1.3426
H -1.7808 0.1089 2.2352
H -1.9046 0.9475 0.6931
H -0.4162 2.1592 2.3182
H 0.6497 0.7550 2.3581

Frequencies (harmonic, cm-1): 74, 106, 252, 304, 338, 371, 410, 417, 519, 538, 594, 691, 707, 780, 850, 868, 915, 955, 957, 1046, 1056, 1075, 1125, 1159, 1172, 1205, 1262, 1288, 1314, 1328, 1379, 1386, 1437, 1472, 1488, 1495, 1550, 1565, 3033, 3048, 3056, 3096, 3106, 3118, 3212
Zero-point energy: 81.7 kcal/mol
Entropy at 298.15 K (vibrations below 60 cm^-1 counted as 60): 372.4 J/(mol K)
Rotational constants (GHz): 2.253, 1.076, 0.749

## CS(=O)(=O)[C@H]1CN1C(=O)O, C4H7NO4S

17
CS(=O)(=O)[C@H]1CN1C(=O)O C4H7NO4S
C -0.3886 2.1474 -0.6599
S -1.0985 0.8521 0.2939
O -1.9017 1.4312 1.3281
O -1.6463 -0.1317 -0.5943
C 0.2814 0.0925 1.1155
C 0.0928 -1.3654 1.3970
N 1.0831 -0.9022 0.4527
C 1.0294 -1.1462 -0.9139
O 1.2614 -0.3252 -1.7620
O 0.8006 -2.4439 -1.1531
H -1.2244 2.6380 -1.1541
H 0.1107 2.8414 0.0110
H 0.2957 1.7074 -1.3799
H 0.7817 0.7434 1.8196
H -0.7998 -1.8214 0.9911
H 0.4839 -1.7681 2.3187
H 0.8386 -2.5493 -2.1105

Frequencies (harmonic, cm-1): 80, 102, 148, 169, 202, 238, 260, 310, 352, 406, 503, 519, 534, 566, 636, 698, 759, 792, 803, 951, 984, 991, 1003, 1040, 1104, 1142, 1158, 1178, 1200, 1285, 1346, 1356, 1382, 1455, 1457, 1473, 1509, 1809, 3059, 3142, 3165, 3180, 3182, 3247, 3802
Zero-point energy: 78.2 kcal/mol
Entropy at 298.15 K (vibrations below 60 cm^-1 counted as 60): 405.5 J/(mol K)
Rotational constants (GHz): 2.145, 0.976, 0.844

## CC(C)(CC=O)C(N)=O, C6H11NO2

20
CC(C)(CC=O)C(N)=O C6H11NO2
C 1.7676 0.5848 -0.3137
C 0.3198 0.1095 -0.1462
C -0.0466 -0.8033 -1.3145
C -0.5904 1.3358 -0.1025
C -2.0345 1.0506 0.1943
O -2.4850 -0.0463 0.4256
C 0.2452 -0.5617 1.2294
N 0.1763 -1.9211 1.2593
O 0.3420 0.1024 2.2450
H 2.0565 1.2256 0.5170
H 2.4476 -0.2663 -0.3483
H 1.8712 1.1426 -1.2452
H 0.6554 -1.6338 -1.3954
H 0.0150 -0.2400 -2.2460
H -1.0587 -1.1935 -1.2235
H -0.2455 2.0265 0.6718
H -0.5407 1.8823 -1.0499
H -2.6957 1.9352 0.2022
H 0.0100 -2.3196 2.1670
H -0.2093 -2.4097 0.4737

Frequencies (harmonic, cm-1): 61, 95, 147, 177, 245, 251, 280, 301, 323, 357, 373, 432, 486, 547, 561, 680, 712, 750, 800, 877, 942, 961, 997, 1022, 1050, 1113, 1191, 1202, 1256, 1300, 1371, 1386, 1397, 1418, 1422, 1440, 1496, 1503, 1515, 1533, 1632, 1757, 1778, 2933, 3027, 3034, 3037, 3073, 3104, 3110, 3130, 3132, 3595, 3725
Zero-point energy: 105.8 kcal/mol
Entropy at 298.15 K (vibrations below 60 cm^-1 counted as 60): 405.8 J/(mol K)
Rotational constants (GHz): 1.920, 1.556, 1.331